## Computed conformers (gas phase, atoms numbered as in the SMILES, hydrogens last, from a machine-learned potential, ±0.1 kcal/mol)

### O[C@H]([C@H]1CCC[C@H](C(F)(F)F)CC1)[C@]12CCCC[C@@H]1OCC2

{"conformer": "1", "shape": "H23-O1-C2-C3 64°; O1-C2-C3-C4 -42°; C6-C7-C8-F9 172°; O1-C2-C14-C15 -59°; C2 on C14 axial; C22 on C14 equatorial; O20 on C19 equatorial", "energy_above_the_lowest_kcal_per_mol": 0.00}
{"conformer": "2", "shape": "H23-O1-C2-C3 -165°; O1-C2-C3-C4 46°; C6-C7-C8-F9 52°; O1-C2-C14-C15 91°; C2 on C14 axial; C22 on C14 equatorial; O20 on C19 equatorial", "energy_above_the_lowest_kcal_per_mol": 1.00}
{"conformer": "3", "shape": "H23-O1-C2-C3 -75°; O1-C2-C3-C4 -30°; C6-C7-C8-F9 51°; O1-C2-C14-C15 68°; C2 on C14 axial; C22 on C14 equatorial; O20 on C19 equatorial", "energy_above_the_lowest_kcal_per_mol": 1.49}
{"conformer": "4", "shape": "H23-O1-C2-C3 86°; O1-C2-C3-C4 -47°; C6-C7-C8-F9 -178°; O1-C2-C14-C15 -60°; C2 on C14 axial; C22 on C14 equatorial; O20 on C19 equatorial", "energy_above_the_lowest_kcal_per_mol": 2.87}
{"conformer": "5", "shape": "H23-O1-C2-C3 -165°; O1-C2-C3-C4 45°; C6-C7-C8-F9 62°; O1-C2-C14-C15 92°; C2 on C14 axial; C22 on C14 equatorial; O20 on C19 equatorial", "energy_above_the_lowest_kcal_per_mol": 3.17}

### O[C@H]([C@H]1CCC[C@@H](CNc2ccccn2)C1)N1CN[C@H]2CC[C@H]2C1

{"conformer": "1", "shape": "H25-O1-C2-C3 166°; O1-C2-C3-C4 59°; C6-C7-C8-N9 -60°; C7-C8-N9-C10 -67°; C8-N9-C10-C11 -18°; hydrogen bond O1-H···N19 2.02 Å", "energy_above_the_lowest_kcal_per_mol": 0.00}
{"conformer": "2", "shape": "H25-O1-C2-C3 80°; O1-C2-C3-C4 -64°; C6-C7-C8-N9 -176°; C7-C8-N9-C10 -86°; C8-N9-C10-C11 -20°; C2 on C3 equatorial; C8 on C7 equatorial; C2 on N17 equatorial; C21 on C20 axial; C22 on C23 axial", "energy_above_the_lowest_kcal_per_mol": 4.17}
{"conformer": "3", "shape": "H25-O1-C2-C3 79°; O1-C2-C3-C4 -62°; C6-C7-C8-N9 63°; C7-C8-N9-C10 -94°; C8-N9-C10-C11 172°", "energy_above_the_lowest_kcal_per_mol": 4.50}
{"conformer": "4", "shape": "H25-O1-C2-C3 82°; O1-C2-C3-C4 27°; C6-C7-C8-N9 64°; C7-C8-N9-C10 95°; C8-N9-C10-C11 -176°; C2 on C3 equatorial; C8 on C7 equatorial; C2 on N17 equatorial; C21 on C20 axial; C22 on C23 axial", "energy_above_the_lowest_kcal_per_mol": 7.12}
{"conformer": "5", "shape": "H25-O1-C2-C3 174°; O1-C2-C3-C4 179°; C6-C7-C8-N9 -179°; C7-C8-N9-C10 -84°; C8-N9-C10-C11 -23°; C2 on C3 equatorial; C8 on C7 equatorial; C2 on N17 equatorial; C21 on C20 axial; C22 on C23 axial", "energy_above_the_lowest_kcal_per_mol": 7.22}

### O[C@H](C1CCCC1)[C@]12CC[C@@H]1C[C@H]1CCC[C@H]12

{"conformer": "1", "shape": "H18-O1-C2-C3 -52°; O1-C2-C3-C4 61°; O1-C2-C8-C9 61°", "energy_above_the_lowest_kcal_per_mol": 0.00}
{"conformer": "2", "shape": "H18-O1-C2-C3 57°; O1-C2-C3-C4 61°; O1-C2-C8-C9 48°", "energy_above_the_lowest_kcal_per_mol": 0.83}
{"conformer": "3", "shape": "H18-O1-C2-C3 -50°; O1-C2-C3-C4 -173°; O1-C2-C8-C9 65°", "energy_above_the_lowest_kcal_per_mol": 0.92}
{"conformer": "4", "shape": "H18-O1-C2-C3 40°; O1-C2-C3-C4 -177°; O1-C2-C8-C9 67°", "energy_above_the_lowest_kcal_per_mol": 1.43}
{"conformer": "5", "shape": "H18-O1-C2-C3 -61°; O1-C2-C3-C4 100°; O1-C2-C8-C9 54°", "energy_above_the_lowest_kcal_per_mol": 2.09}